Computed bonds broken and formed (isolated molecules, 298.15 K, bond dissociation enthalpies in kcal/mol, from a machine-learned potential, ±0.7 kcal/mol)

C=CC(SC=CC1CC1)c1ccc(OC)cc1 + chloromethane (CCl) -> CSC=CC1CC1 + C=CC(Cl)c1ccc(OC)cc1
Broken: S-C in C=CC(SC=CC1CC1)c1ccc(OC)cc1 44.6, C-Cl in chloromethane (CCl) 83.6
Formed: S-C in CSC=CC1CC1 64.7, C-Cl in C=CC(Cl)c1ccc(OC)cc1 61.9
ΔH = 128.2 - 126.6 = 1.6 kcal/mol